One bond to hydrogen stretched or pressed: calculated positions (bohr) and forces (hartree/bohr, ±0.00018); atoms in the order of the SMILES, hydrogens last

| molecule | bond | relaxed length (bohr) | length (bohr) | force on H, away from its neighbour (hartree/bohr) | energy above the relaxed shape (hartree) |
| --- | --- | --- | --- | --- | --- |
| O=C[C@H](CS)c1ccc([N+](=O)[O-])cc1 | C8–H21 | 2.039 | 1.796 | 0.1306 | 0.0140 |
| C=CCSCCc1ccccc1 | C2–H15 | 2.048 | 2.459 | -0.0797 | 0.0200 |
| Nc1ccc(/C=C(\OC(F)(F)F)C2CC2)cc1 | C13–H23 | 2.047 | 2.456 | -0.0791 | 0.0200 |
| C[S@](=O)C1=CCC[C@@H]1[S@](C)=O | C10–H22 | 2.055 | 2.672 | -0.0892 | 0.0372 |
| C=CCC/C=C\C#CC | C5–H17 | 2.051 | 2.459 | -0.0794 | 0.0200 |
| O=C(O)[C@H](Cl)NC1CC1 | O3–H10 | 1.824 | 2.189 | -0.0989 | 0.0223 |
| COC[C@H]1C[C@H]1[Si](C)(C)C | C9–H25 | 2.060 | 1.895 | 0.0725 | 0.0055 |

O=C[C@H](CS)c1ccc([N+](=O)[O-])cc1

23
positions, forces
O -6.095 1.473 -3.153 -0.0002 0.0003 -0.0001
C -4.731 -0.244 -2.538 0.0001 -0.0007 -0.0002
C -3.588 -0.531 0.074 0.0002 0.0002 0.0001
C -4.570 1.500 1.867 0.0000 0.0005 -0.0003
S -3.648 1.003 5.121 0.0004 -0.0001 0.0001
C -0.743 -0.509 -0.164 -0.0009 0.0007 -0.0001
C 0.457 1.544 -1.312 -0.0003 -0.0013 0.0003
C 3.068 1.630 -1.516 -0.0583 -0.0976 0.0551
C 4.458 -0.372 -0.556 -0.0010 -0.0017 0.0008
N 7.227 -0.298 -0.765 -0.0002 -0.0011 0.0006
O 8.174 1.563 -1.748 -0.0009 0.0007 -0.0003
O 8.408 -2.103 0.060 -0.0002 0.0004 -0.0001
C 3.333 -2.440 0.584 0.0004 -0.0005 0.0003
C 0.714 -2.491 0.774 0.0007 -0.0001 0.0000
H -4.206 -1.737 -3.900 0.0000 0.0002 0.0002
H -4.154 -2.390 0.777 -0.0002 -0.0003 0.0000
H -3.983 3.368 1.242 0.0000 -0.0002 0.0001
H -6.627 1.486 1.868 0.0001 -0.0001 0.0001
H -1.160 1.298 4.771 -0.0003 0.0000 0.0001
H -0.659 3.087 -2.061 0.0002 -0.0001 0.0001
H 3.914 3.009 -2.295 0.0607 0.1008 -0.0567
H 4.492 -3.955 1.301 -0.0001 0.0000 0.0001
H -0.201 -4.080 1.675 -0.0001 0.0000 0.0001

C=CCSCCc1ccccc1

26
positions, forces
C 5.177 -0.252 -1.468 0.0042 -0.0031 0.0019
C 4.520 -2.537 -0.634 0.0490 -0.0432 0.0247
C 1.863 -3.469 -0.591 0.0025 -0.0038 0.0024
S 0.759 -4.127 2.601 -0.0003 0.0000 -0.0003
C 0.865 -1.031 4.045 0.0000 -0.0004 0.0001
C -1.584 0.490 3.821 0.0003 0.0003 0.0000
C -2.200 1.191 1.140 -0.0001 0.0004 -0.0001
C -3.956 -0.185 -0.260 0.0001 -0.0001 -0.0003
C -4.397 0.379 -2.790 0.0002 0.0004 -0.0001
C -3.094 2.343 -3.952 0.0000 -0.0002 0.0008
C -1.360 3.750 -2.563 0.0001 0.0004 -0.0004
C -0.922 3.175 -0.038 0.0001 -0.0002 0.0000
H 3.771 1.046 -2.193 -0.0007 -0.0007 0.0003
H 7.125 0.359 -1.463 -0.0001 0.0003 -0.0001
H 6.227 -4.065 0.258 -0.0555 0.0496 -0.0286
H 1.711 -5.298 -1.530 0.0000 0.0001 -0.0001
H 0.587 -2.155 -1.529 0.0009 0.0009 -0.0001
H 2.456 -0.002 3.233 0.0003 0.0001 -0.0002
H 1.298 -1.369 6.030 -0.0001 0.0000 0.0000
H -3.130 -0.600 4.634 -0.0002 -0.0002 0.0000
H -1.374 2.206 4.951 0.0000 0.0000 0.0000
H -4.954 -1.730 0.631 -0.0001 -0.0002 0.0002
H -5.756 -0.714 -3.854 -0.0001 -0.0001 0.0000
H -3.438 2.785 -5.915 0.0000 0.0000 -0.0004
H -0.353 5.295 -3.446 -0.0002 -0.0003 0.0001
H 0.438 4.269 1.033 -0.0001 -0.0001 -0.0001

Nc1ccc(/C=C(\OC(F)(F)F)C2CC2)cc1

29
positions, forces
N -6.843 3.624 5.940 -0.0003 0.0005 0.0002
C -5.015 2.403 4.491 0.0006 -0.0003 -0.0001
C -3.397 0.624 5.576 -0.0004 0.0002 0.0002
C -1.666 -0.660 4.092 0.0004 -0.0003 0.0001
C -1.453 -0.226 1.491 0.0004 0.0004 -0.0007
C 0.451 -1.687 0.116 -0.0004 -0.0005 0.0008
C 1.357 -1.440 -2.229 -0.0006 -0.0014 -0.0052
O 0.235 0.361 -3.832 -0.0003 0.0000 0.0010
C 1.721 2.097 -4.937 0.0003 -0.0005 -0.0010
F 0.240 3.920 -5.804 0.0000 0.0000 0.0002
F 3.385 3.110 -3.342 0.0002 0.0003 0.0004
F 3.024 1.183 -6.894 0.0000 0.0004 0.0000
C 3.319 -3.024 -3.418 -0.0189 -0.0286 -0.0610
C 6.078 -2.306 -3.242 -0.0009 -0.0006 -0.0031
C 5.103 -4.576 -1.857 -0.0010 -0.0011 -0.0013
C -3.099 1.553 0.419 0.0002 -0.0004 0.0001
C -4.844 2.833 1.893 0.0001 0.0002 -0.0003
H -6.417 3.774 7.787 0.0000 -0.0001 0.0000
H -7.436 5.284 5.225 0.0001 -0.0002 0.0000
H -3.510 0.243 7.582 0.0000 -0.0001 0.0000
H -0.431 -2.033 4.974 -0.0002 0.0001 0.0000
H 1.276 -3.225 1.183 -0.0001 -0.0001 -0.0001
H 2.633 -4.000 -5.565 0.0213 0.0318 0.0692
H 7.227 -2.586 -4.902 0.0003 0.0000 0.0003
H 6.528 -0.657 -2.130 -0.0004 0.0004 -0.0001
H 4.975 -4.447 0.173 -0.0004 -0.0001 0.0002
H 5.581 -6.425 -2.570 0.0003 0.0000 0.0001
H -3.036 1.930 -1.581 0.0000 0.0000 0.0001
H -6.101 4.186 1.014 -0.0002 0.0000 0.0000

C[S@](=O)C1=CCC[C@@H]1[S@](C)=O

23
positions, forces
C -1.620 -4.951 -1.012 -0.0005 -0.0002 -0.0004
S -3.200 -2.323 -2.459 0.0001 -0.0003 0.0009
O -2.661 -2.523 -5.199 0.0002 0.0001 -0.0007
C -1.230 0.165 -1.311 -0.0008 0.0005 0.0003
C 0.440 1.283 -2.841 0.0002 0.0005 0.0001
C 1.593 3.588 -1.654 -0.0005 -0.0004 -0.0005
C -0.105 4.077 0.662 -0.0001 0.0001 0.0005
C -1.566 1.592 1.126 -0.0005 0.0007 -0.0011
S -0.423 0.059 4.009 0.0033 -0.0058 -0.0054
C 2.706 -0.733 2.962 -0.0066 -0.0399 -0.0616
O -1.810 -2.360 4.309 -0.0006 0.0018 0.0012
H -2.643 -6.622 -1.633 -0.0001 0.0000 -0.0001
H 0.307 -4.990 -1.737 -0.0005 -0.0003 0.0001
H -1.683 -4.753 1.034 0.0002 0.0001 0.0000
H 0.843 0.613 -4.728 -0.0001 0.0001 0.0000
H 1.606 5.191 -2.946 0.0000 -0.0001 0.0000
H 3.559 3.234 -1.133 0.0002 -0.0002 0.0001
H -1.458 5.566 0.236 0.0003 -0.0001 0.0001
H 0.950 4.678 2.329 -0.0001 0.0000 -0.0002
H -3.551 1.901 1.586 -0.0001 0.0000 0.0000
H 3.537 -1.832 4.487 0.0001 -0.0036 -0.0036
H 2.585 -2.185 0.722 0.0055 0.0485 0.0747
H 3.794 0.988 2.672 0.0004 -0.0015 -0.0043

C=CCC/C=C\C#CC

21
positions, forces
C -3.891 -0.279 -5.154 -0.0001 0.0003 0.0002
C -4.165 1.216 -3.147 -0.0001 -0.0005 -0.0003
C -2.038 2.523 -1.825 0.0002 -0.0003 -0.0001
C -1.734 1.609 0.911 -0.0015 0.0045 -0.0001
C 0.279 3.044 2.269 -0.0127 0.0682 0.0111
C 2.486 2.076 3.054 0.0007 0.0055 0.0018
C 3.208 -0.500 2.733 -0.0006 -0.0008 -0.0007
C 3.873 -2.672 2.471 -0.0003 0.0005 0.0000
C 4.657 -5.294 2.144 -0.0002 0.0000 -0.0002
H -5.492 -1.197 -6.028 0.0001 0.0000 0.0001
H -2.048 -0.612 -5.978 0.0000 0.0000 0.0000
H -6.039 1.503 -2.364 0.0000 -0.0001 0.0000
H -0.275 2.205 -2.847 0.0000 0.0001 -0.0001
H -2.376 4.561 -1.811 0.0001 0.0001 0.0002
H -1.286 -0.402 0.917 0.0008 0.0002 0.0004
H -3.534 1.844 1.896 0.0001 0.0000 0.0001
H -0.125 5.438 2.659 0.0132 -0.0773 -0.0127
H 3.835 3.295 3.991 0.0000 -0.0004 -0.0001
H 3.450 -6.249 0.778 0.0002 0.0001 0.0001
H 4.544 -6.318 3.924 -0.0001 0.0000 0.0002
H 6.598 -5.395 1.471 0.0000 0.0000 -0.0001

O=C(O)[C@H](Cl)NC1CC1

17
positions, forces
O 3.165 0.946 -4.424 -0.0019 0.0017 0.0000
C 3.492 -0.813 -3.027 0.0066 0.0000 -0.0066
O 5.376 -2.482 -3.245 0.0489 0.0204 -0.0742
C 1.788 -1.414 -0.812 0.0005 -0.0014 0.0007
Cl -0.451 -3.803 -2.148 -0.0001 0.0001 0.0000
N 0.698 0.791 0.103 -0.0002 0.0007 -0.0005
C -1.032 0.584 2.175 0.0000 -0.0005 0.0003
C -2.891 2.663 2.584 0.0002 -0.0003 -0.0003
C -3.799 0.091 1.749 0.0004 0.0004 0.0001
H 6.501 -1.933 -5.041 -0.0538 -0.0210 0.0804
H 2.753 -2.477 0.651 -0.0004 0.0001 -0.0002
H 0.129 1.953 -1.305 0.0003 -0.0003 0.0003
H -0.175 -0.250 3.832 -0.0001 0.0001 -0.0001
H -2.920 4.162 1.199 -0.0001 0.0001 -0.0001
H -3.255 3.260 4.497 -0.0001 0.0001 0.0001
H -4.404 -0.106 -0.187 -0.0001 -0.0001 -0.0002
H -4.788 -1.076 3.096 -0.0001 -0.0002 0.0002

COC[C@H]1C[C@H]1[Si](C)(C)C

28
positions, forces
C -6.120 1.212 -0.602 0.0003 -0.0002 0.0003
O -3.877 0.169 -1.580 0.0004 -0.0001 0.0000
C -2.211 2.076 -2.442 -0.0005 -0.0002 -0.0001
C 0.059 0.884 -3.628 -0.0002 -0.0001 -0.0003
C 2.617 2.000 -3.144 0.0000 -0.0004 -0.0005
C 1.954 -0.564 -2.055 0.0001 0.0002 0.0001
Si 1.784 -1.276 1.387 0.0012 -0.0004 0.0007
C 0.451 1.378 3.308 0.0002 -0.0001 0.0001
C -0.163 -4.172 1.886 0.0635 -0.0109 0.0231
C 5.101 -1.860 2.466 0.0000 0.0003 -0.0001
H -7.140 2.281 -2.048 -0.0003 0.0003 -0.0004
H -5.731 2.475 0.991 0.0000 0.0001 0.0000
H -7.293 -0.344 0.042 -0.0001 0.0000 0.0001
H -1.655 3.287 -0.857 0.0001 0.0001 0.0003
H -3.186 3.275 -3.824 0.0001 0.0000 0.0000
H -0.266 0.137 -5.504 0.0001 0.0000 0.0001
H 3.947 2.081 -4.689 0.0000 0.0000 0.0001
H 2.711 3.585 -1.857 0.0000 0.0002 0.0003
H 2.802 -2.114 -3.100 0.0001 -0.0001 -0.0001
H 1.345 3.186 2.882 0.0000 0.0001 -0.0001
H -1.580 1.570 3.032 -0.0003 0.0000 -0.0002
H 0.776 0.987 5.307 0.0000 0.0000 0.0001
H 0.619 -5.786 0.870 0.0014 0.0000 0.0005
H -0.257 -4.672 3.886 0.0013 -0.0001 -0.0001
H -1.925 -3.876 1.254 -0.0674 0.0113 -0.0241
H 5.157 -2.342 4.470 0.0000 0.0000 0.0000
H 5.965 -3.415 1.422 -0.0001 0.0001 0.0000
H 6.274 -0.187 2.184 0.0001 -0.0002 0.0001